## Calculated geometry and vibrations of CS(=O)(=O)[C@H]1CCS[C@H]2S[C@H](C(=O)c3cccc(Br)c3)C[C@@H]21, C15H17BrO3S3 (gas phase, Å, at the energy minimum)

Frequencies (harmonic, cm-1): 14, 27, 33, 60, 63, 90, 106, 115, 135, 140, 178, 188, 195, 204, 236, 265, 271, 284, 300, 314, 329, 354, 359, 365, 409, 424, 451, 490, 498, 501, 528, 544, 566, 613, 660, 689, 694, 710, 729, 764, 770, 780, 816, 833, 850, 903, 908, 929, 938, 945, 971, 976, 1000, 1010, 1013, 1020, 1050, 1062, 1094, 1101, 1104, 1119, 1127, 1163, 1166, 1178, 1191, 1193, 1206, 1219, 1250, 1266, 1289, 1292, 1302, 1314, 1336, 1337, 1345, 1354, 1370, 1380, 1384, 1397, 1455, 1461, 1466, 1469, 1489, 1505, 1507, 1617, 1636, 1740, 3023, 3026, 3040, 3050, 3054, 3064, 3066, 3070, 3111, 3115, 3121, 3167, 3189, 3190, 3203, 3216, 3218
Zero-point energy: 187.9 kcal/mol
Entropy at 298.15 K (vibrations below 60 cm^-1 counted as 60): 641.3 J/(mol K)
Rotational constants (GHz): 0.421, 0.066, 0.060

39
CS(=O)(=O)[C@H]1CCS[C@H]2S[C@H](C(=O)c3cccc(Br)c3)C[C@@H]21 C15H17BrO3S3
C -2.1244 -2.0052 -3.2099
H 0.1896 0.0245 7.1709
H 0.0127 2.8038 3.9059
H 0.3412 -1.4050 3.1399
H -2.1588 -0.1860 -1.1008
C 0.2759 -0.5755 3.8301
C 0.1786 0.7363 3.3668
H 1.4594 2.0834 -2.3321
H 0.7006 2.3509 -3.9372
H 0.3453 -1.8476 5.5563
H 1.5221 0.6226 -0.7125
O 0.0593 2.2256 1.5399
H -2.4673 -2.8636 -3.7854
S -2.1321 -2.5373 -1.4799
C 0.0955 1.5187 5.6323
H -0.0468 -2.3944 -3.6027
S 1.3678 0.1095 -3.6588
C 1.4968 1.8530 -3.3914
C 0.2931 -0.0618 0.9111
C 0.2759 -0.8309 5.1973
C 0.0872 1.7925 4.2769
H 2.4647 2.1286 -3.8047
C 0.4688 0.4251 -0.5213
H -0.8682 0.5024 -3.0684
O 1.2604 -0.0793 -5.0773
H -0.8087 -1.3030 -4.7522
H -0.0927 1.3529 -0.6464
C 0.1670 1.0763 1.9125
H 1.1166 -0.7142 1.2022
C -0.0776 -0.6713 -1.4255
C -0.7502 -1.5650 -3.6968
O 2.4176 -0.5439 -2.9288
Br -0.0195 2.9414 6.8670
H 0.5448 -1.5632 -1.3216
C 0.1875 0.2139 6.1079
C -1.4590 -0.9889 -0.8547
S -1.2566 -1.0595 0.9451
C -0.2100 -0.3605 -2.9162
H -2.8566 -1.2052 -3.3376